Computed vibrations of C=Cc1ncncc1/N=N/[C@H]1CC[C@H]1NCc1ccc(SC)cc1, C18H21N5S (isolated molecules, harmonic)

Vibrational wavenumbers, cm⁻¹: 17, 29, 39, 55, 67, 79, 84, 94, 103, 109, 129, 149, 180, 188, 198, 227, 243, 256, 301, 304, 309, 329, 369, 389, 408, 409, 420, 461, 474, 504, 542, 561, 595, 612, 634, 644, 661, 662, 673, 726, 742, 753, 788, 795, 816, 835, 842, 860, 872, 901, 933, 941, 947, 954, 960, 972, 975, 978, 988, 1004, 1012, 1023, 1025, 1034, 1048, 1077, 1114, 1118, 1133, 1142, 1157, 1180, 1183, 1201, 1205, 1213, 1236, 1238, 1256, 1258, 1271, 1288, 1298, 1314, 1320, 1337, 1344, 1356, 1361, 1367, 1388, 1415, 1436, 1443, 1475, 1479, 1482, 1484, 1491, 1500, 1515, 1532, 1558, 1588, 1608, 1616, 1647, 1678, 3039, 3045, 3052, 3073, 3076, 3089, 3090, 3131, 3138, 3144, 3146, 3155, 3158, 3161, 3182, 3188, 3198, 3202, 3214, 3257, 3522
Zero-point energy: 229.9 kcal/mol
Entropy at 298.15 K (vibrations below 60 cm^-1 counted as 60): 656.9 J/(mol K)
Rotational constants (GHz): 0.318, 0.194, 0.156